## Reaction enthalpies from bond strengths, computed (isolated molecules, 298.15 K, bond dissociation enthalpies in kJ/mol, ±2 kJ/mol)

BrC1C=COC=C1 + chloromethane, CCl -> methane, C + ClC1(Br)C=COC=C1
Broken: H-C in BrC1C=COC=C1 332.5, C-Cl in chloromethane, CCl 349.7
Formed: H-C in methane, C 438.0, C-Cl in ClC1(Br)C=COC=C1 255.7
ΔH = 682.2 - 693.7 = -11.5 kJ/mol

NC#CC1CCCCC1 + chlorine, ClCl -> NC#CC1(Cl)CCCCC1 + hydrogen chloride, Cl
Broken: C-H in NC#CC1CCCCC1 362.3, Cl-Cl in chlorine, ClCl 242.0
Formed: C-Cl in NC#CC1(Cl)CCCCC1 306.7, H-Cl in hydrogen chloride, Cl 431.1
ΔH = 604.3 - 737.8 = -133.5 kJ/mol